## Computed geometry and vibrations (gas phase, Å, at the energy minimum)

### CC(C)(C)[C@@H]1C[C@@H](C(N)=O)C(=O)O1, C9H15NO3

28
C9H15NO3
C -0.794 1.346 -2.268
C -0.327 1.436 -0.816
C 1.043 2.109 -0.769
C -1.338 2.244 -0.005
C -0.284 0.027 -0.231
C 0.090 -0.117 1.244
C 0.771 -1.471 1.285
C -0.181 -2.617 1.660
N 0.348 -3.848 1.478
O -1.287 -2.411 2.115
C 1.279 -1.661 -0.134
O 2.056 -2.494 -0.518
O 0.707 -0.762 -0.947
H -0.856 2.342 -2.707
H -0.105 0.750 -2.864
H -1.783 0.888 -2.329
H 1.405 2.234 0.251
H 1.780 1.535 -1.330
H 0.974 3.101 -1.215
H -2.315 1.757 0.003
H -1.461 3.233 -0.447
H -1.014 2.376 1.027
H -1.248 -0.455 -0.412
H 0.785 0.665 1.544
H -0.787 -0.091 1.885
H 1.622 -1.523 1.962
H 1.175 -3.955 0.915
H -0.255 -4.637 1.624

Frequencies (harmonic, cm-1): 42, 49, 65, 110, 154, 212, 215, 246, 259, 272, 307, 315, 341, 381, 418, 425, 445, 509, 527, 564, 572, 668, 672, 684, 748, 792, 842, 885, 951, 956, 958, 966, 1000, 1027, 1040, 1066, 1071, 1103, 1137, 1201, 1234, 1239, 1261, 1275, 1291, 1313, 1333, 1374, 1380, 1403, 1405, 1409, 1436, 1482, 1492, 1496, 1496, 1514, 1515, 1530, 1636, 1773, 1818, 3030, 3032, 3036, 3040, 3085, 3101, 3104, 3108, 3110, 3115, 3123, 3126, 3152, 3566, 3711
Zero-point energy: 149.7 kcal/mol
Entropy at 298.15 K (vibrations below 60 cm^-1 counted as 60): 476.7 J/(mol K)
Rotational constants (GHz): 1.459, 0.527, 0.448

### O=C(Cc1ccccc1)[C@@H]1CCN[C@H]2CCN[C@@H]2C1, C16H22N2O

41
C16H22N2O
O 1.693 0.301 -2.748
C 1.698 0.384 -1.539
C 3.002 0.365 -0.754
C 3.051 -0.803 0.197
C 3.338 -2.079 -0.292
C 3.325 -3.181 0.553
C 3.024 -3.022 1.903
C 2.745 -1.755 2.401
C 2.759 -0.653 1.551
C 0.411 0.476 -0.742
C -0.214 -0.934 -0.678
C -1.042 -1.226 0.571
N -1.858 -0.096 1.013
C -2.549 0.625 -0.043
C -3.835 1.305 0.440
C -3.897 2.637 -0.337
N -2.753 2.569 -1.256
C -1.732 1.814 -0.543
C -0.535 1.480 -1.409
H 3.818 0.323 -1.473
H 3.072 1.300 -0.193
H 3.563 -2.206 -1.344
H 3.548 -4.163 0.160
H 3.014 -3.879 2.562
H 2.518 -1.621 3.449
H 2.541 0.332 1.944
H 0.648 0.803 0.274
H -0.814 -1.066 -1.579
H 0.567 -1.695 -0.721
H -1.647 -2.117 0.356
H -0.368 -1.482 1.391
H -2.519 -0.416 1.706
H -2.785 -0.017 -0.902
H -3.757 1.494 1.511
H -4.711 0.683 0.270
H -3.818 3.476 0.362
H -4.823 2.753 -0.897
H -2.431 3.488 -1.527
H -1.380 2.334 0.363
H -0.874 1.069 -2.361
H 0.009 2.401 -1.639

Frequencies (harmonic, cm-1): 20, 29, 44, 62, 65, 77, 126, 161, 176, 193, 217, 256, 300, 322, 345, 354, 374, 412, 457, 484, 512, 520, 533, 580, 620, 628, 631, 704, 721, 751, 771, 797, 831, 843, 847, 858, 861, 885, 929, 944, 949, 959, 978, 989, 996, 1006, 1018, 1033, 1050, 1062, 1076, 1086, 1092, 1107, 1122, 1132, 1155, 1172, 1173, 1190, 1200, 1206, 1214, 1227, 1242, 1254, 1270, 1274, 1293, 1302, 1304, 1315, 1327, 1332, 1340, 1362, 1364, 1382, 1390, 1401, 1410, 1418, 1453, 1475, 1488, 1489, 1498, 1502, 1505, 1520, 1532, 1535, 1632, 1652, 1763, 2921, 2964, 2983, 2994, 3027, 3043, 3045, 3052, 3053, 3054, 3085, 3088, 3094, 3114, 3118, 3171, 3172, 3187, 3196, 3208, 3540, 3543
Zero-point energy: 226.0 kcal/mol
Entropy at 298.15 K (vibrations below 60 cm^-1 counted as 60): 555.5 J/(mol K)
Rotational constants (GHz): 0.756, 0.220, 0.188

### O=C(Nc1nnsn1)c1cnno1, C4H2N6O2S

15
C4H2N6O2S
O -1.138 -1.338 0.541
C -0.219 -0.643 0.186
N -0.281 0.705 -0.071
C -1.402 1.504 0.022
N -1.222 2.829 -0.293
N -2.332 3.479 -0.173
S -3.519 2.439 0.314
N -2.601 1.106 0.379
C 1.137 -1.212 -0.016
C 1.586 -2.480 0.132
N 2.925 -2.458 -0.182
N 3.295 -1.307 -0.497
O 2.147 -0.433 -0.404
H 0.559 1.179 -0.366
H 1.068 -3.371 0.428

Frequencies (harmonic, cm-1): 36, 46, 78, 85, 179, 198, 308, 314, 353, 467, 546, 582, 606, 627, 631, 682, 722, 748, 770, 835, 853, 858, 906, 972, 1025, 1054, 1100, 1166, 1198, 1281, 1328, 1364, 1436, 1549, 1580, 1627, 1786, 3312, 3605
Zero-point energy: 52.6 kcal/mol
Entropy at 298.15 K (vibrations below 60 cm^-1 counted as 60): 433.4 J/(mol K)
Rotational constants (GHz): 2.770, 0.322, 0.288

### CNc1ccnc(N(C)c2nncc3nc(NN)ccc23)c1, C14H16N8

38
C14H16N8
C -1.990 2.932 -0.440
N -2.942 1.889 -0.751
C -2.849 0.647 -0.179
C -3.904 -0.273 -0.300
C -3.762 -1.512 0.287
N -2.670 -1.928 0.941
C -1.667 -1.058 1.040
N -0.526 -1.517 1.718
C -0.751 -2.290 2.939
C 0.669 -0.803 1.631
N 1.237 -0.449 2.764
N 2.421 0.217 2.751
C 2.976 0.537 1.611
C 2.452 0.162 0.346
N 3.143 0.482 -0.781
C 2.649 0.049 -1.920
N 3.290 0.398 -3.081
N 4.581 0.956 -3.043
C 1.472 -0.758 -2.019
C 0.783 -1.063 -0.888
C 1.263 -0.567 0.354
C -1.717 0.244 0.527
H -0.997 2.654 -0.792
H -2.286 3.839 -0.959
H -1.929 3.141 0.632
H -3.876 2.191 -0.961
H -4.808 -0.015 -0.833
H -4.570 -2.230 0.225
H -1.024 -1.644 3.774
H -1.546 -2.999 2.740
H 0.166 -2.812 3.193
H 3.902 1.095 1.659
H 3.154 -0.215 -3.865
H 4.473 1.953 -2.904
H 5.038 0.615 -2.202
H 1.149 -1.113 -2.988
H -0.104 -1.680 -0.925
H -0.901 0.927 0.699

Frequencies (harmonic, cm-1): 26, 29, 45, 78, 95, 115, 129, 147, 166, 174, 180, 192, 203, 220, 257, 266, 298, 308, 332, 340, 389, 431, 442, 451, 466, 471, 496, 522, 542, 550, 589, 605, 660, 669, 684, 714, 722, 759, 766, 808, 812, 819, 844, 845, 896, 929, 954, 968, 983, 996, 1000, 1013, 1056, 1064, 1100, 1119, 1142, 1154, 1155, 1170, 1185, 1192, 1231, 1239, 1280, 1293, 1301, 1328, 1332, 1362, 1365, 1403, 1409, 1422, 1443, 1460, 1469, 1478, 1487, 1496, 1500, 1504, 1520, 1531, 1533, 1547, 1606, 1617, 1626, 1651, 1661, 1712, 3012, 3047, 3084, 3135, 3144, 3169, 3182, 3187, 3189, 3194, 3213, 3223, 3462, 3541, 3629, 3642
Zero-point energy: 191.0 kcal/mol
Entropy at 298.15 K (vibrations below 60 cm^-1 counted as 60): 595.3 J/(mol K)
Rotational constants (GHz): 0.404, 0.209, 0.170

### CC(C)(CNC(N)=O)c1ccccc1, C11H16N2O

30
C11H16N2O
C -1.166 -1.665 0.363
C 0.095 -0.893 0.738
C 1.004 -1.813 1.558
C -0.291 0.303 1.630
N -1.082 1.304 0.948
C -2.444 1.327 1.082
N -3.080 2.178 0.192
O -3.059 0.655 1.888
C 0.846 -0.371 -0.483
C 0.373 -0.539 -1.785
C 1.072 -0.030 -2.878
C 2.259 0.665 -2.690
C 2.742 0.846 -1.398
C 2.043 0.335 -0.313
H -1.660 -2.016 1.268
H -0.923 -2.531 -0.254
H -1.881 -1.046 -0.178
H 0.479 -2.158 2.451
H 1.291 -2.685 0.971
H 1.914 -1.306 1.876
H 0.613 0.774 2.020
H -0.883 -0.048 2.473
H -0.698 1.673 0.095
H -2.570 2.991 -0.106
H -4.031 2.365 0.459
H -0.550 -1.071 -1.961
H 0.682 -0.177 -3.875
H 2.801 1.060 -3.537
H 3.665 1.385 -1.236
H 2.440 0.490 0.682

Frequencies (harmonic, cm-1): 38, 39, 65, 79, 129, 210, 235, 241, 256, 303, 333, 344, 369, 378, 413, 424, 454, 495, 519, 542, 563, 590, 628, 669, 714, 722, 779, 782, 862, 864, 910, 930, 944, 962, 992, 1007, 1017, 1024, 1051, 1053, 1102, 1105, 1136, 1174, 1176, 1202, 1211, 1242, 1255, 1322, 1326, 1350, 1360, 1393, 1406, 1428, 1478, 1484, 1493, 1497, 1508, 1521, 1534, 1562, 1628, 1638, 1650, 1777, 3033, 3038, 3051, 3108, 3115, 3118, 3121, 3124, 3175, 3183, 3192, 3205, 3214, 3582, 3611, 3699
Zero-point energy: 162.2 kcal/mol
Entropy at 298.15 K (vibrations below 60 cm^-1 counted as 60): 485.6 J/(mol K)
Rotational constants (GHz): 1.063, 0.468, 0.398

### Cc1cc(N)cc(N(C)c2cnsn2)c1, C10H12N4S

27
C10H12N4S
C 3.100 0.036 -1.955
C 2.018 -0.189 -0.937
C 2.159 -1.184 0.026
C 1.147 -1.431 0.954
N 1.273 -2.464 1.882
C -0.016 -0.661 0.918
C -0.168 0.325 -0.052
N -1.342 1.124 -0.102
C -1.201 2.548 0.172
C -2.562 0.561 0.181
C -2.930 -0.801 -0.094
N -4.178 -1.080 0.199
S -4.858 0.289 0.777
N -3.555 1.275 0.682
C 0.847 0.562 -0.977
H 4.081 -0.190 -1.540
H 2.951 -0.607 -2.823
H 3.103 1.067 -2.302
H 3.064 -1.779 0.055
H 2.223 -2.705 2.112
H 0.707 -2.359 2.707
H -0.797 -0.827 1.649
H -2.003 3.093 -0.319
H -1.251 2.754 1.244
H -0.243 2.879 -0.214
H -2.279 -1.557 -0.507
H 0.711 1.322 -1.735

Frequencies (harmonic, cm-1): 28, 34, 44, 78, 119, 161, 194, 214, 231, 245, 261, 295, 312, 332, 384, 473, 513, 514, 537, 551, 556, 611, 641, 684, 702, 722, 745, 801, 848, 857, 864, 874, 882, 942, 993, 1013, 1019, 1048, 1062, 1105, 1132, 1149, 1166, 1194, 1256, 1271, 1303, 1342, 1373, 1398, 1419, 1436, 1463, 1477, 1492, 1497, 1512, 1514, 1529, 1573, 1648, 1656, 1669, 3025, 3040, 3108, 3116, 3130, 3163, 3165, 3176, 3185, 3227, 3571, 3675
Zero-point energy: 133.7 kcal/mol
Entropy at 298.15 K (vibrations below 60 cm^-1 counted as 60): 501.8 J/(mol K)
Rotational constants (GHz): 1.086, 0.304, 0.262